Bond dissociation enthalpies (computed, gas phase, 298.15 K, some bonds left out, from a machine-learned potential, ±0.7 kcal/mol):

**COC(=O)c1c(OC)csc1Cl**

bond	radicals formed	bond dissociation enthalpy (kcal/mol)
C-O	methyl radical, [CH3] + COc1csc(Cl)c1C([O])=O	86.2
C-O	methoxy radical, C[O] + COc1csc(Cl)c1[C]=O	97.3
C-C	CO[C]=O + COc1[c]c(Cl)sc1	108.0
C-O	COC(=O)c1[c]csc1Cl + methoxy radical, C[O]	100.7
C-O	COC(=O)c1c([O])csc1Cl + methyl radical, [CH3]	61.2
C-Cl	COC(=O)c1[c]scc1OC + chlorine atom, [Cl]	96.0
C-H	[CH2]OC(=O)c1c(OC)csc1Cl + hydrogen atom, [H]	99.2
C-H	[CH2]Oc1csc(Cl)c1C(=O)OC + hydrogen atom, [H]	98.5
C-H	COC(=O)c1c(OC)[c]sc1Cl + hydrogen atom, [H]	118.1

**COC(=O)c1c[nH]nn1**

bond	radicals formed	bond dissociation enthalpy (kcal/mol)
C-O	methyl radical, [CH3] + [O]C(=O)c1c[nH]nn1	89.1
C-O	methoxy radical, C[O] + O=[C]c1c[nH]nn1	100.9
C-C	CO[C]=O + [c]1c[nH]nn1	112.9
C-H	[CH2]OC(=O)c1c[nH]nn1 + hydrogen atom, [H]	99.4
C-H	COC(=O)c1[c][nH]nn1 + hydrogen atom, [H]	122.7
N-H	COC(=O)C1=C[N]N=N1 + hydrogen atom, [H]	111.9

**COC(=O)c1cc(C#CC2(NN)CCCNCC2)cnn1**

bond	radicals formed	bond dissociation enthalpy (kcal/mol)
C-O	methyl radical, [CH3] + NNC1(C#Cc2cnnc(C([O])=O)c2)CCCNCC1	88.0
C-O	methoxy radical, C[O] + NNC1(C#Cc2cnnc([C]=O)c2)CCCNCC1	100.7
C-C	CO[C]=O + NNC1(C#Cc2c[c]nnc2)CCCNCC1	99.3
C-C	COC(=O)c1c[c]cnn1 + [C]#CC1(NN)CCCNCC1	137.1
C-C	[C]#Cc1cnnc(C(=O)OC)c1 + NN[C]1CCCNCC1	117.3
C-N	COC(=O)c1cc(C#C[C]2CCCNCC2)cnn1 + [NH]N	50.3
N-N	COC(=O)c1cc(C#CC2([NH])CCCNCC2)cnn1 + amino radical, [NH2]	66.8
C-H	[CH2]OC(=O)c1cc(C#CC2(NN)CCCNCC2)cnn1 + hydrogen atom, [H]	99.4
C-H	COC(=O)c1[c]c(C#CC2(NN)CCCNCC2)cnn1 + hydrogen atom, [H]	113.9
N-H	COC(=O)c1cc(C#CC2([N]N)CCCNCC2)cnn1 + hydrogen atom, [H]	79.8
N-H	COC(=O)c1cc(C#CC2(N[NH])CCCNCC2)cnn1 + hydrogen atom, [H]	83.8
C-H	COC(=O)c1cc(C#CC2(NN)[CH]CCNCC2)cnn1 + hydrogen atom, [H]	97.3
C-H	COC(=O)c1cc(C#CC2(NN)C[CH]CNCC2)cnn1 + hydrogen atom, [H]	94.4
C-H	COC(=O)c1cc(C#CC2(NN)CC[CH]NCC2)cnn1 + hydrogen atom, [H]	89.3
N-H	COC(=O)c1cc(C#CC2(NN)CCC[N]CC2)cnn1 + hydrogen atom, [H]	93.2
C-H	COC(=O)c1cc(C#CC2(NN)C[CH]NCCC2)cnn1 + hydrogen atom, [H]	87.7
C-H	COC(=O)c1cc(C#CC2(NN)[CH]CNCCC2)cnn1 + hydrogen atom, [H]	99.2
C-H	COC(=O)c1cc(C#CC2(NN)CCCNCC2)[c]nn1 + hydrogen atom, [H]	109.5

**COC(=O)c1cc(C(=O)C2(O)CC(C)CN2)cc2nn[nH]c12**

bond	radicals formed	bond dissociation enthalpy (kcal/mol)
C-O	methyl radical, [CH3] + CC1CNC(O)(C(=O)c2cc(C([O])=O)c3[nH]nnc3c2)C1	90.8
C-O	methoxy radical, C[O] + CC1CNC(O)(C(=O)c2cc([C]=O)c3[nH]nnc3c2)C1	102.8
C-C	CO[C]=O + CC1CNC(O)(C(=O)c2c[c]c3[nH]nnc3c2)C1	112.3
C-C	COC(=O)c1c[c]cc2nn[nH]c12 + CC1CNC(O)([C]=O)C1	101.4
C-C	COC(=O)c1cc([C]=O)cc2nn[nH]c12 + CC1CN[C](O)C1	81.3
C-O	COC(=O)c1cc(C(=O)[C]2CC(C)CN2)cc2nn[nH]c12 + hydroxyl radical, [OH]	76.1
C-C	COC(=O)c1cc(C(=O)C2(O)C[CH]CN2)cc2nn[nH]c12 + methyl radical, [CH3]	88.2
C-H	[CH2]OC(=O)c1cc(C(=O)C2(O)CC(C)CN2)cc2nn[nH]c12 + hydrogen atom, [H]	99.7
C-H	COC(=O)c1[c]c(C(=O)C2(O)CC(C)CN2)cc2nn[nH]c12 + hydrogen atom, [H]	111.8
O-H	COC(=O)c1cc(C(=O)C2([O])CC(C)CN2)cc2nn[nH]c12 + hydrogen atom, [H]	108.8
C-H	COC(=O)c1cc(C(=O)C2(O)[CH]C(C)CN2)cc2nn[nH]c12 + hydrogen atom, [H]	98.8
C-H	COC(=O)c1cc(C(=O)C2(O)C[C](C)CN2)cc2nn[nH]c12 + hydrogen atom, [H]	96.5
C-H	[CH2]C1CNC(O)(C(=O)c2cc(C(=O)OC)c3[nH]nnc3c2)C1 + hydrogen atom, [H]	101.5
C-H	COC(=O)c1cc(C(=O)C2(O)CC(C)[CH]N2)cc2nn[nH]c12 + hydrogen atom, [H]	93.2
N-H	COC(=O)c1cc(C(=O)C2(O)CC(C)C[N]2)cc2nn[nH]c12 + hydrogen atom, [H]	98.0
C-H	COC(=O)c1cc(C(=O)C2(O)CC(C)CN2)[c]c2nn[nH]c12 + hydrogen atom, [H]	112.3
N-H	COC(=O)c1cc(C(=O)C2(O)CC(C)CN2)cc2c1[N]N=N2 + hydrogen atom, [H]	112.8

**COC(=O)c1cc(C(=O)Nc2ccccn2)n[nH]1**

bond	radicals formed	bond dissociation enthalpy (kcal/mol)
C-O	methyl radical, [CH3] + [O]C(=O)c1cc(C(=O)Nc2ccccn2)n[nH]1	91.3
C-O	methoxy radical, C[O] + O=[C]c1cc(C(=O)Nc2ccccn2)n[nH]1	102.6
C-C	CO[C]=O + O=C(Nc1ccccn1)c1c[c][nH]n1	115.2
C-C	COC(=O)c1c[c]n[nH]1 + O=[C]Nc1ccccn1	109.5
C-N	COC(=O)c1cc([C]=O)n[nH]1 + [NH]c1ccccn1	91.9
C-N	COC(=O)c1cc(C([NH])=O)n[nH]1 + [c]1ccccn1	114.8
C-H	[CH2]OC(=O)c1cc(C(=O)Nc2ccccn2)n[nH]1 + hydrogen atom, [H]	99.8
C-H	COC(=O)c1[c]c(C(=O)Nc2ccccn2)n[nH]1 + hydrogen atom, [H]	123.1
N-H	COC(=O)c1cc(C(=O)[N]c2ccccn2)n[nH]1 + hydrogen atom, [H]	112.7
C-H	COC(=O)c1cc(C(=O)Nc2[c]cccn2)n[nH]1 + hydrogen atom, [H]	114.2
C-H	COC(=O)c1cc(C(=O)Nc2c[c]ccn2)n[nH]1 + hydrogen atom, [H]	112.3
C-H	COC(=O)c1cc(C(=O)Nc2cc[c]cn2)n[nH]1 + hydrogen atom, [H]	114.3
C-H	COC(=O)c1cc(C(=O)Nc2ccc[c]n2)n[nH]1 + hydrogen atom, [H]	107.9
N-H	COC(=O)C1=CC(C(=O)Nc2ccccn2)=N[N]1 + hydrogen atom, [H]	112.8

**COC(=O)c1cc(C(C)(C)C(O)c2nnon2)co1**

bond	radicals formed	bond dissociation enthalpy (kcal/mol)
C-O	methyl radical, [CH3] + CC(C)(c1coc(C([O])=O)c1)C(O)c1nnon1	89.1
C-O	methoxy radical, C[O] + CC(C)(c1coc([C]=O)c1)C(O)c1nnon1	100.1
C-C	CO[C]=O + CC(C)(c1c[c]oc1)C(O)c1nnon1	113.7
C-C	COC(=O)c1c[c]co1 + C[C](C)C(O)c1nnon1	109.1
C-C	COC(=O)c1cc([C](C)C)co1 + O[CH]c1nnon1	63.2
C-O	COC(=O)c1cc(C(C)(C)[CH]c2nnon2)co1 + hydroxyl radical, [OH]	86.6
C-C	COC(=O)c1cc(C(C)(C)[CH]O)co1 + [c]1nnon1	111.0
C-H	[CH2]OC(=O)c1cc(C(C)(C)C(O)c2nnon2)co1 + hydrogen atom, [H]	99.4
C-H	COC(=O)c1[c]c(C(C)(C)C(O)c2nnon2)co1 + hydrogen atom, [H]	120.3
C-H	[CH2]C(C)(c1coc(C(=O)OC)c1)C(O)c1nnon1 + hydrogen atom, [H]	103.5
C-H	COC(=O)c1cc(C(C)(C)[C](O)c2nnon2)co1 + hydrogen atom, [H]	84.8
O-H	COC(=O)c1cc(C(C)(C)C([O])c2nnon2)co1 + hydrogen atom, [H]	108.2
C-H	COC(=O)c1cc(C(C)(C)C(O)c2nnon2)[c]o1 + hydrogen atom, [H]	119.4

**COC(=O)c1cc(CO)cc2cnnc(C=Nc3cncnn3)c12**

bond	radicals formed	bond dissociation enthalpy (kcal/mol)
C-O	methyl radical, [CH3] + [O]C(=O)c1cc(CO)cc2cnnc(C=Nc3cncnn3)c12	89.3
C-C	CO[C]=O + OCc1c[c]c2c(C=Nc3cncnn3)nncc2c1	102.5
C-C	COC(=O)c1c[c]cc2cnnc(C=Nc3cncnn3)c12 + [CH2]O	100.5
C-O	[CH2]c1cc(C(=O)OC)c2c(C=Nc3cncnn3)nncc2c1 + hydroxyl radical, [OH]	82.5
C-C	COC(=O)c1cc(CO)cc2cnn[c]c12 + [CH]=Nc1cncnn1	101.5
C-N	COC(=O)c1cc(CO)cc2cnnc(C=[N])c12 + [c]1cncnn1	93.8
C-H	[CH2]OC(=O)c1cc(CO)cc2cnnc(C=Nc3cncnn3)c12 + hydrogen atom, [H]	99.8
C-H	COC(=O)c1[c]c(CO)cc2cnnc(C=Nc3cncnn3)c12 + hydrogen atom, [H]	114.1
C-H	COC(=O)c1cc([CH]O)cc2cnnc(C=Nc3cncnn3)c12 + hydrogen atom, [H]	81.2
O-H	COC(=O)c1cc(C[O])cc2cnnc(C=Nc3cncnn3)c12 + hydrogen atom, [H]	105.4
C-H	COC(=O)c1cc(CO)[c]c2cnnc(C=Nc3cncnn3)c12 + hydrogen atom, [H]	115.1
C-H	COC(=O)c1cc(CO)cc2[c]nnc(C=Nc3cncnn3)c12 + hydrogen atom, [H]	108.2
C-H	COC(=O)c1cc(CO)cc2cnnc([C]=Nc3cncnn3)c12 + hydrogen atom, [H]	101.7
C-H	COC(=O)c1cc(CO)cc2cnnc(C=Nc3[c]ncnn3)c12 + hydrogen atom, [H]	106.5
C-H	COC(=O)c1cc(CO)cc2cnnc(C=Nc3cn[c]nn3)c12 + hydrogen atom, [H]	111.2

**COC(=O)c1cc(F)cc(O)c1[Si](C)(C)C**

bond	radicals formed	bond dissociation enthalpy (kcal/mol)
C-O	methyl radical, [CH3] + C[Si](C)(C)c1c(O)cc(F)cc1C([O])=O	87.5
C-O	methoxy radical, C[O] + C[Si](C)(C)c1c(O)cc(F)cc1[C]=O	98.2
C-C	CO[C]=O + C[Si](C)(C)c1[c]cc(F)cc1O	100.0
C-F	COC(=O)c1c[c]cc(O)c1[Si](C)(C)C + fluorine atom, [F]	126.3
C-O	COC(=O)c1cc(F)c[c]c1[Si](C)(C)C + hydroxyl radical, [OH]	106.3
C-Si	COC(=O)c1[c]c(O)cc(F)c1 + C[Si](C)C	101.9
C-Si	COC(=O)c1cc(F)cc(O)c1[Si](C)C + methyl radical, [CH3]	85.3
C-H	[CH2]OC(=O)c1cc(F)cc(O)c1[Si](C)(C)C + hydrogen atom, [H]	99.5
C-H	COC(=O)c1[c]c(F)cc(O)c1[Si](C)(C)C + hydrogen atom, [H]	116.4
C-H	COC(=O)c1cc(F)[c]c(O)c1[Si](C)(C)C + hydrogen atom, [H]	115.3
O-H	COC(=O)c1cc(F)cc([O])c1[Si](C)(C)C + hydrogen atom, [H]	87.5
C-H	[CH2][Si](C)(C)c1c(O)cc(F)cc1C(=O)OC + hydrogen atom, [H]	101.3